**Bond strengths, computed (gas phase, 298.15 K, ±0.5 kcal/mol)**

COc1ncc(C(N)=O)cn1:

bond,radicals formed,bond dissociation enthalpy (kcal/mol)
C-O,[CH3] + NC(=O)c1cnc([O])nc1,81.5
C-N,COc1ncc([C]=O)cn1 + [NH2],98.2
C-H,[CH2]Oc1ncc(C(N)=O)cn1 + [H],99.1
C-C,COc1nc[c]cn1 + N[C]=O,103.1
C-H,COc1n[c]c(C(N)=O)cn1 + [H],103.9
C-O,C[O] + NC(=O)c1cn[c]nc1,108.8
N-H,COc1ncc(C([NH])=O)cn1 + [H],110.7

O=C(O)CCCCC(F)(F)F:

bond,radicals formed,bond dissociation enthalpy (kcal/mol)
C-C,[CH2]C(=O)O + [CH2]CCC(F)(F)F,86.3
C-C,[CH2]CC(=O)O + [CH2]CC(F)(F)F,90.3
C-C,O=[C]O + [CH2]CCCC(F)(F)F,93.1
C-C,[CH2]CCC(=O)O + [CH2]C(F)(F)F,93.2
C-H,O=C(O)[CH]CCCC(F)(F)F + [H],94.6
C-H,O=C(O)C[CH]CCC(F)(F)F + [H],99.8
C-H,O=C(O)CC[CH]CC(F)(F)F + [H],100.3
C-C,[CH2]CCCC(=O)O + F[C](F)F,101.7
C-H,O=C(O)CCC[CH]C(F)(F)F + [H],102.2
C-O,O=[C]CCCCC(F)(F)F + [OH],109.9
O-H,[O]C(=O)CCCCC(F)(F)F + [H],110.2
C-F,O=C(O)CCCC[C](F)F + [F],127.7

N#CC=CC#N:

bond,radicals formed,bond dissociation enthalpy (kcal/mol)
C-H,N#C[C]=CC#N + [H],109.0
C-C,[C]#N + [CH]=CC#N,130.5